Vibrations (computed, isolated molecules, harmonic)

COC[C@H](Cl)Cc1ccc(F)cc1, C10H12ClFO:

Harmonic vibrations (cm^-1): 27, 56, 71, 100, 130, 161, 179, 222, 254, 340, 344, 372, 422, 425, 430, 444, 512, 608, 645, 704, 731, 780, 832, 845, 862, 920, 944, 962, 980, 1002, 1037, 1066, 1108, 1127, 1170, 1179, 1186, 1216, 1228, 1237, 1254, 1264, 1269, 1321, 1342, 1348, 1385, 1429, 1450, 1480, 1484, 1501, 1512, 1526, 1553, 1643, 1659, 2998, 3003, 3044, 3057, 3059, 3107, 3108, 3144, 3185, 3193, 3214, 3216
Zero-point energy: 530.0 kJ/mol
Entropy at 298.15 K (vibrations below 60 cm^-1 counted as 60): 472.4 J/(mol K)
Rotational constants (GHz): 0.952, 0.446, 0.342

NC(=O)C[C@H](O[C@H]1COCc2[nH]ncc21)OC(F)(F)F, C10H12F3N3O4:

Harmonic vibrations (cm^-1): 31, 33, 38, 46, 52, 70, 88, 122, 140, 184, 201, 214, 261, 292, 357, 361, 376, 384, 424, 446, 464, 480, 519, 529, 533, 547, 600, 605, 632, 649, 681, 697, 702, 751, 761, 822, 831, 876, 892, 924, 958, 968, 976, 1004, 1028, 1037, 1060, 1093, 1113, 1137, 1155, 1170, 1178, 1210, 1227, 1241, 1261, 1271, 1297, 1309, 1326, 1335, 1351, 1357, 1381, 1386, 1411, 1429, 1434, 1435, 1458, 1468, 1489, 1503, 1548, 1629, 1632, 1771, 2985, 3010, 3065, 3070, 3076, 3102, 3127, 3149, 3257, 3585, 3677, 3726
Zero-point energy: 630.9 kJ/mol
Entropy at 298.15 K (vibrations below 60 cm^-1 counted as 60): 575.8 J/(mol K)
Rotational constants (GHz): 0.471, 0.248, 0.193

NC(=O)C[C@H](O[C@@H]1COCc2[nH]ncc21)OC(F)(F)F, C10H12F3N3O4:

Harmonic vibrations (cm^-1): 15, 30, 34, 36, 55, 61, 81, 106, 138, 186, 197, 217, 222, 269, 292, 319, 334, 392, 422, 438, 463, 475, 494, 497, 510, 547, 567, 598, 634, 646, 670, 678, 691, 704, 741, 794, 872, 884, 912, 920, 960, 964, 1009, 1023, 1041, 1075, 1079, 1094, 1112, 1130, 1146, 1172, 1189, 1204, 1234, 1242, 1247, 1277, 1291, 1294, 1308, 1330, 1338, 1356, 1386, 1392, 1412, 1433, 1442, 1454, 1458, 1466, 1493, 1506, 1555, 1632, 1640, 1765, 2992, 3018, 3053, 3071, 3092, 3098, 3129, 3131, 3260, 3610, 3683, 3752
Zero-point energy: 629.1 kJ/mol
Entropy at 298.15 K (vibrations below 60 cm^-1 counted as 60): 586.0 J/(mol K)
Rotational constants (GHz): 0.423, 0.226, 0.184

CP(C)c1ccc(/C=N/O)cc1C#N, C10H11N2OP:

Harmonic vibrations (cm^-1): 47, 61, 90, 103, 123, 142, 159, 196, 217, 236, 260, 274, 291, 320, 383, 391, 413, 422, 439, 498, 522, 611, 625, 679, 699, 730, 741, 788, 835, 854, 886, 912, 922, 954, 964, 972, 999, 1006, 1079, 1160, 1191, 1249, 1287, 1305, 1311, 1319, 1333, 1410, 1458, 1468, 1472, 1479, 1486, 1514, 1589, 1645, 1679, 2274, 3029, 3034, 3118, 3121, 3125, 3129, 3143, 3187, 3199, 3214, 3839
Zero-point energy: 500.1 kJ/mol
Entropy at 298.15 K (vibrations below 60 cm^-1 counted as 60): 504.5 J/(mol K)
Rotational constants (GHz): 1.218, 0.311, 0.257